Electron affinities of radicals, calculated (gas phase, 298.15 K, ±2 kJ/mol):

radical: anion, electron affinity (kJ/mol)
- [O]C(=O)N1CCC(Br)C1: O=C([O-])N1CCC(Br)C1, 343.0
- [O]C(=O)N1CCC(CO)C1: O=C([O-])N1CCC(CO)C1, 341.1
- [O]CC1CCN(C(=O)O)C1: O=C(O)N1CCC(C[O-])C1, 224.0
- [O]C(=O)N1CCC(Cl)C1: O=C([O-])N1CCC(Cl)C1, 340.4